**Bond strengths, calculated (isolated molecules, 298.15 K, some bonds left out, ±0.6 kcal/mol)**

CC(=O)c1cc(CO)nc(-c2ccccc2)n1:

bond: radicals formed; bond dissociation enthalpy (kcal/mol)
C-H: CC(=O)c1cc([CH]O)nc(-c2ccccc2)n1 + [H] (hydrogen atom); 78.9
C-O: [CH2]c1cc(C(C)=O)nc(-c2ccccc2)n1 + [OH] (hydroxyl radical); 84.9
C-C: [CH3] (methyl radical) + O=[C]c1cc(CO)nc(-c2ccccc2)n1; 89.6
C-C: C[C]=O (acetyl radical) + OCc1c[c]nc(-c2ccccc2)n1; 92.6
C-H: [CH2]C(=O)c1cc(CO)nc(-c2ccccc2)n1 + [H] (hydrogen atom); 95.5
C-C: CC(=O)c1c[c]nc(-c2ccccc2)n1 + [CH2]O; 97.2
O-H: CC(=O)c1cc(C[O])nc(-c2ccccc2)n1 + [H] (hydrogen atom); 106.7
C-H: CC(=O)c1cc(CO)nc(-c2c[c]ccc2)n1 + [H] (hydrogen atom); 112.8
C-H: CC(=O)c1cc(CO)nc(-c2cc[c]cc2)n1 + [H] (hydrogen atom); 112.9
C-H: CC(=O)c1cc(CO)nc(-c2[c]cccc2)n1 + [H] (hydrogen atom); 113.4
C-H: CC(=O)c1[c]c(CO)nc(-c2ccccc2)n1 + [H] (hydrogen atom); 116.8
C-C: CC(=O)c1cc(CO)n[c]n1 + [c]1ccccc1 (phenyl radical); 118.4

CC(=O)c1cc(Cl)nc(Cl)n1:

C-Cl: CC(=O)c1c[c]nc(Cl)n1 + [Cl] (chlorine atom); 92.4
C-C: C[C]=O (acetyl radical) + Clc1c[c]nc(Cl)n1; 93.4
C-Cl: CC(=O)c1cc(Cl)n[c]n1 + [Cl] (chlorine atom); 93.5
C-H: [CH2]C(=O)c1cc(Cl)nc(Cl)n1 + [H] (hydrogen atom); 95.3
C-H: CC(=O)c1[c]c(Cl)nc(Cl)n1 + [H] (hydrogen atom); 118.6

CC(=O)c1cc(N(C)C)nc(CN)n1:

C-N: [CH2]c1nc(C(C)=O)cc(N(C)C)n1 + [NH2] (amino radical); 76.5
C-H: CC(=O)c1cc(N(C)C)nc([CH]N)n1 + [H] (hydrogen atom); 76.6
C-N: C[N]c1cc(C(C)=O)nc(CN)n1 + [CH3] (methyl radical); 80.4
C-C: [CH3] (methyl radical) + CN(C)c1cc([C]=O)nc(CN)n1; 89.2
C-H: [CH2]N(C)c1cc(C(C)=O)nc(CN)n1 + [H] (hydrogen atom); 91.2
C-C: C[C]=O (acetyl radical) + CN(C)c1c[c]nc(CN)n1; 92.9
C-C: CC(=O)c1cc(N(C)C)n[c]n1 + [CH2]N; 93.5
C-H: [CH2]C(=O)c1cc(N(C)C)nc(CN)n1 + [H] (hydrogen atom); 95.7
N-H: CC(=O)c1cc(N(C)C)nc(C[NH])n1 + [H] (hydrogen atom); 99.2
C-N: CC(=O)c1c[c]nc(CN)n1 + C[N]C; 100.0
C-H: CC(=O)c1[c]c(N(C)C)nc(CN)n1 + [H] (hydrogen atom); 114.3

CC(=O)c1cc(N)nc(-c2ccccc2)n1:

C-C: [CH3] (methyl radical) + Nc1cc([C]=O)nc(-c2ccccc2)n1; 89.3
C-C: C[C]=O (acetyl radical) + Nc1c[c]nc(-c2ccccc2)n1; 93.2
C-H: [CH2]C(=O)c1cc(N)nc(-c2ccccc2)n1 + [H] (hydrogen atom); 95.4
N-H: CC(=O)c1cc([NH])nc(-c2ccccc2)n1 + [H] (hydrogen atom); 101.8
C-N: CC(=O)c1c[c]nc(-c2ccccc2)n1 + [NH2] (amino radical); 107.9
C-H: CC(=O)c1cc(N)nc(-c2c[c]ccc2)n1 + [H] (hydrogen atom); 112.6
C-H: CC(=O)c1cc(N)nc(-c2cc[c]cc2)n1 + [H] (hydrogen atom); 112.7
C-H: CC(=O)c1cc(N)nc(-c2[c]cccc2)n1 + [H] (hydrogen atom); 113.7
C-H: CC(=O)c1[c]c(N)nc(-c2ccccc2)n1 + [H] (hydrogen atom); 116.4
C-C: CC(=O)c1cc(N)n[c]n1 + [c]1ccccc1 (phenyl radical); 117.3

CC(=O)c1cc(O)nc(Cl)n1:

C-Cl: CC(=O)c1cc(O)n[c]n1 + [Cl] (chlorine atom); 93.7
C-C: C[C]=O (acetyl radical) + Oc1c[c]nc(Cl)n1; 94.0
C-H: [CH2]C(=O)c1cc(O)nc(Cl)n1 + [H] (hydrogen atom); 95.3
O-H: CC(=O)c1cc([O])nc(Cl)n1 + [H] (hydrogen atom); 105.2
C-O: CC(=O)c1c[c]nc(Cl)n1 + [OH] (hydroxyl radical); 117.3
C-H: CC(=O)c1[c]c(O)nc(Cl)n1 + [H] (hydrogen atom); 118.9

CC(=O)c1cc(S)nc(C=O)n1:

C-S: CC(=O)c1c[c]nc(C=O)n1 + [SH] (sulfanyl radical); 86.2
S-H: CC(=O)c1cc([S])nc(C=O)n1 + [H] (hydrogen atom); 89.8
C-C: [CH3] (methyl radical) + O=[C]c1cc(S)nc(C=O)n1; 90.0
C-C: CC(=O)c1cc(S)n[c]n1 + [CH]=O (formyl radical); 91.4
C-H: CC(=O)c1cc(S)nc([C]=O)n1 + [H] (hydrogen atom); 91.7
C-C: C[C]=O (acetyl radical) + O=Cc1n[c]cc(S)n1; 93.2
C-H: [CH2]C(=O)c1cc(S)nc(C=O)n1 + [H] (hydrogen atom); 95.2
C-H: CC(=O)c1[c]c(S)nc(C=O)n1 + [H] (hydrogen atom); 117.0

CC(=O)c1cc([N+](=O)[O-])nc(C(=O)O)n1:

C-N: CC(=O)c1c[c]nc(C(=O)O)n1 + O=[N+][O-]; 62.8
C-C: [CH3] (methyl radical) + O=[C]c1cc([N+](=O)[O-])nc(C(=O)O)n1; 91.0
C-C: C[C]=O (acetyl radical) + O=C(O)c1n[c]cc([N+](=O)[O-])n1; 93.8
C-H: [CH2]C(=O)c1cc([N+](=O)[O-])nc(C(=O)O)n1 + [H] (hydrogen atom); 95.1
C-C: CC(=O)c1cc([N+](=O)[O-])n[c]n1 + O=[C]O; 98.9
C-O: CC(=O)c1cc([N+](=O)[O-])nc([C]=O)n1 + [OH] (hydroxyl radical); 109.8
O-H: CC(=O)c1cc([N+](=O)[O-])nc(C([O])=O)n1 + [H] (hydrogen atom); 111.3
C-H: CC(=O)c1[c]c([N+](=O)[O-])nc(C(=O)O)n1 + [H] (hydrogen atom); 119.7